Calculated bonds broken and formed (isolated molecules, 298.15 K, bond dissociation enthalpies in kJ/mol, ±1.9 kJ/mol)

C1CCNNCC1 + Cl (hydrogen chloride) → ClC1CCNNCC1 + [H][H] (hydrogen)
Broken: C-H in C1CCNNCC1 404.4, Cl-H in Cl (hydrogen chloride) 431.1
Formed: C-Cl in ClC1CCNNCC1 344.6, H-H in [H][H] (hydrogen) 435.4
ΔH = 835.5 - 780.0 = 55.5 kJ/mol